**Heats of reaction, calculated (isolated molecules, 298.15 K, ±2 kJ/mol)**

reaction: type | reaction enthalpy (kJ/mol)
CN(C)CCCCBr + ammonia, N → CN(C)CCCCN + hydrogen bromide, Br: exchange of bromine for amino | 29
CN(C)CCCCBr + methane, C → bromomethane, CBr + CCCCN(C)C: exchange of groups with methane | 24
CN(C)CCCCBr + hydrogen chloride, Cl → CN(C)CCCCCl + hydrogen bromide, Br: exchange of bromine for chlorine | 9
CN(C)CCCCBr + methane, C → CCCBr + CCN(C)C: exchange of groups with methane | 16